**Computed conformers (isolated molecules, atoms numbered as in the SMILES, hydrogens last, from a machine-learned potential, ±0.1 kcal/mol)**

**C=C[C@@H](O/C=C/N)C1CCC1**

conformer: shape | relative energy (kcal/mol)
1: C1-C2-C3-O4 -9°; C2-C3-O4-C5 -81°; C3-O4-C5-C6 9°; C5-C6-N7-H18 -131°; C2-C3-C8-C9 -71° | 0.00
2: C1-C2-C3-O4 125°; C2-C3-O4-C5 -69°; C3-O4-C5-C6 -132°; C5-C6-N7-H18 14°; C2-C3-C8-C9 172° | 0.07
3: C1-C2-C3-O4 124°; C2-C3-O4-C5 -71°; C3-O4-C5-C6 -139°; C5-C6-N7-H18 -13°; C2-C3-C8-C9 -68° | 0.08
4: C1-C2-C3-O4 122°; C2-C3-O4-C5 -70°; C3-O4-C5-C6 137°; C5-C6-N7-H18 -14°; C2-C3-C8-C9 -173° | 0.41
5: C1-C2-C3-O4 136°; C2-C3-O4-C5 -74°; C3-O4-C5-C6 -2°; C5-C6-N7-H18 -7°; C2-C3-C8-C9 72° | 0.42

**C=C[C@@H](O/C=C\N)C1CCC1**

1: C1-C2-C3-O4 -7°; C2-C3-O4-C5 -77°; C3-O4-C5-C6 149°; C5-C6-N7-H18 21°; C2-C3-C8-C9 -70° | 0.00
2: C1-C2-C3-O4 127°; C2-C3-O4-C5 -69°; C3-O4-C5-C6 -158°; C5-C6-N7-H18 144°; C2-C3-C8-C9 172° | 0.14
3: C1-C2-C3-O4 125°; C2-C3-O4-C5 -71°; C3-O4-C5-C6 -150°; C5-C6-N7-H18 -145°; C2-C3-C8-C9 170° | 0.67
4: C1-C2-C3-O4 123°; C2-C3-O4-C5 -69°; C3-O4-C5-C6 -153°; C5-C6-N7-H18 19°; C2-C3-C8-C9 -173° | 1.15
5: C1-C2-C3-O4 124°; C2-C3-O4-C5 -69°; C3-O4-C5-C6 162°; C5-C6-N7-H18 17°; C2-C3-C8-C9 -173° | 1.41

**C[C@@H](CCC1CCCC1)c1ccccc1**

1: C1-C2-C3-C4 -174°; C2-C3-C4-C5 179°; C3-C4-C5-C6 -179°; C1-C2-C10-C11 -63° | 0.00
2: C1-C2-C3-C4 -180°; C2-C3-C4-C5 60°; C3-C4-C5-C6 60°; C1-C2-C10-C11 118° | 0.04
3: C1-C2-C3-C4 -179°; C2-C3-C4-C5 62°; C3-C4-C5-C6 176°; C1-C2-C10-C11 116° | 0.04
4: C1-C2-C3-C4 -175°; C2-C3-C4-C5 179°; C3-C4-C5-C6 -63°; C1-C2-C10-C11 117° | 0.13
5: C1-C2-C3-C4 -64°; C2-C3-C4-C5 -174°; C3-C4-C5-C6 179°; C1-C2-C10-C11 120° | 0.94

**O=[N+]([O-])c1cc(C2CC2)on1**

1: O1-N2-C4-C5 0°; C5-C6-C7-C8 -63° | 0.00
2: O1-N2-C4-C5 0°; C5-C6-C7-C8 -35° | 0.01

**C=CC[SiH2]CCO**

1: C1-C2-C3-Si4 103°; C2-C3-Si4-C5 45°; C3-Si4-C5-C6 71°; Si4-C5-C6-O7 -57°; C5-C6-O7-H19 -179° | 0.00
2: C1-C2-C3-Si4 109°; C2-C3-Si4-C5 -57°; C3-Si4-C5-C6 -58°; Si4-C5-C6-O7 -176°; C5-C6-O7-H19 -58° | 0.34
3: C1-C2-C3-Si4 -106°; C2-C3-Si4-C5 62°; C3-Si4-C5-C6 -180°; Si4-C5-C6-O7 -177°; C5-C6-O7-H19 -58° | 0.67
4: C1-C2-C3-Si4 105°; C2-C3-Si4-C5 -63°; C3-Si4-C5-C6 179°; Si4-C5-C6-O7 -179°; C5-C6-O7-H19 -180° | 0.75
5: C1-C2-C3-Si4 113°; C2-C3-Si4-C5 -70°; C3-Si4-C5-C6 69°; Si4-C5-C6-O7 176°; C5-C6-O7-H19 178° | 0.98

**CN(C)CC(=O)NCCc1ccccc1**

1: C1-N2-C4-C5 -78°; N2-C4-C5-O6 161°; C4-C5-N7-C8 178°; C5-N7-C8-C9 -63°; N7-C8-C9-C10 -50° | 0.00
2: C1-N2-C4-C5 77°; N2-C4-C5-O6 -155°; C4-C5-N7-C8 -177°; C5-N7-C8-C9 79°; N7-C8-C9-C10 -177° | 1.05
3: C1-N2-C4-C5 -77°; N2-C4-C5-O6 157°; C4-C5-N7-C8 -180°; C5-N7-C8-C9 -79°; N7-C8-C9-C10 178° | 1.06
4: C1-N2-C4-C5 -161°; N2-C4-C5-O6 -159°; C4-C5-N7-C8 176°; C5-N7-C8-C9 -79°; N7-C8-C9-C10 175° | 1.10
5: C1-N2-C4-C5 -80°; N2-C4-C5-O6 163°; C4-C5-N7-C8 -169°; C5-N7-C8-C9 146°; N7-C8-C9-C10 -58° | 2.19